**Calculated electron affinities of radicals (gas phase, 298.15 K, ±0.5 kcal/mol)**

{"radical": "N#C[CH]S(=O)(=O)NCO", "anion": "N#C[CH-]S(=O)(=O)NCO", "electron_affinity_kcal_per_mol": 77.6}
{"radical": "N#CCS(=O)(=O)[N]CO", "anion": "N#CCS(=O)(=O)[N-]CO", "electron_affinity_kcal_per_mol": 90.6}
{"radical": "N#CCS(=O)(=O)NC[O]", "anion": "N#CCS(=O)(=O)NC[O-]", "electron_affinity_kcal_per_mol": 79.5}